## Deprotonation enthalpies of CSc1ccc(NC(C)=O)nc1 (computed, gas phase, 298.15 K, from a machine-learned potential, ±2 kJ/mol)

ion formed,atom,deprotonation enthalpy (kJ/mol)
CSc1ccc([N-]C(C)=O)nc1,N,1451
[CH2-]C(=O)Nc1ccc(SC)cn1,C,1511